# Conformers (calculated, gas phase, atoms numbered as in the SMILES, hydrogens last, machine-learned potential, ±0.4 kJ/mol)

## CCCOc1cccc(OC)c1

{"conformer": "1", "shape": "C1-C2-C3-O4 63°; C2-C3-O4-C5 -179°; C3-O4-C5-C6 180°; C8-C9-O10-C11 1°", "energy_above_the_lowest_kj_per_mol": 0.0}
{"conformer": "2", "shape": "C1-C2-C3-O4 -63°; C2-C3-O4-C5 179°; C3-O4-C5-C6 1°; C8-C9-O10-C11 180°", "energy_above_the_lowest_kj_per_mol": 0.1}
{"conformer": "3", "shape": "C1-C2-C3-O4 180°; C2-C3-O4-C5 180°; C3-O4-C5-C6 0°; C8-C9-O10-C11 -180°", "energy_above_the_lowest_kj_per_mol": 0.7}
{"conformer": "4", "shape": "C1-C2-C3-O4 180°; C2-C3-O4-C5 180°; C3-O4-C5-C6 -180°; C8-C9-O10-C11 0°", "energy_above_the_lowest_kj_per_mol": 0.7}
{"conformer": "5", "shape": "C1-C2-C3-O4 -63°; C2-C3-O4-C5 179°; C3-O4-C5-C6 0°; C8-C9-O10-C11 -1°", "energy_above_the_lowest_kj_per_mol": 1.9}

## CC(C)CC#C[C@H]1CO1

{"conformer": "1", "shape": "C1-C2-C4-C5 62°", "energy_above_the_lowest_kj_per_mol": 0.0}
{"conformer": "2", "shape": "C1-C2-C4-C5 -62°", "energy_above_the_lowest_kj_per_mol": 0.1}
{"conformer": "3", "shape": "C1-C2-C4-C5 174°", "energy_above_the_lowest_kj_per_mol": 0.2}
{"conformer": "4", "shape": "C1-C2-C4-C5 174°", "energy_above_the_lowest_kj_per_mol": 0.2}
{"conformer": "5", "shape": "C1-C2-C4-C5 -61°", "energy_above_the_lowest_kj_per_mol": 0.3}

## COC(Cc1cccs1)(OC)c1ccc(Cl)cc1

{"conformer": "1", "shape": "C1-O2-C3-C4 177°; O2-C3-C4-C5 174°; C3-C4-C5-C6 -106°; O2-C3-O10-C11 58°; O2-C3-C12-C13 -40°", "energy_above_the_lowest_kj_per_mol": 0.0}
{"conformer": "2", "shape": "C1-O2-C3-C4 59°; O2-C3-C4-C5 65°; C3-C4-C5-C6 -71°; O2-C3-O10-C11 -56°; O2-C3-C12-C13 163°", "energy_above_the_lowest_kj_per_mol": 1.8}
{"conformer": "3", "shape": "C1-O2-C3-C4 57°; O2-C3-C4-C5 172°; C3-C4-C5-C6 -103°; O2-C3-O10-C11 -55°; O2-C3-C12-C13 157°", "energy_above_the_lowest_kj_per_mol": 2.5}

## Cc1ccc(/C=C/C=C/c2ccco2)cc1

{"conformer": "1", "shape": "C4-C5-C6-C7 -175°; C6-C7-C8-C9 -179°; C8-C9-C10-C11 -180°", "energy_above_the_lowest_kj_per_mol": 0.0}
{"conformer": "2", "shape": "C4-C5-C6-C7 -178°; C6-C7-C8-C9 -179°; C8-C9-C10-C11 3°", "energy_above_the_lowest_kj_per_mol": 5.0}
{"conformer": "3", "shape": "C4-C5-C6-C7 -12°; C6-C7-C8-C9 -27°; C8-C9-C10-C11 178°", "energy_above_the_lowest_kj_per_mol": 14.0}
{"conformer": "4", "shape": "C4-C5-C6-C7 176°; C6-C7-C8-C9 4°; C8-C9-C10-C11 -180°", "energy_above_the_lowest_kj_per_mol": 14.8}
{"conformer": "5", "shape": "C4-C5-C6-C7 -13°; C6-C7-C8-C9 -26°; C8-C9-C10-C11 -8°", "energy_above_the_lowest_kj_per_mol": 19.2}

## Cc1ccc(/C=C\C=C/c2ccco2)cc1

{"conformer": "1", "shape": "C4-C5-C6-C7 -142°; C6-C7-C8-C9 -174°; C8-C9-C10-C11 -178°", "energy_above_the_lowest_kj_per_mol": 0.0}
{"conformer": "2", "shape": "C4-C5-C6-C7 -41°; C6-C7-C8-C9 178°; C8-C9-C10-C11 22°", "energy_above_the_lowest_kj_per_mol": 6.5}
{"conformer": "3", "shape": "C4-C5-C6-C7 138°; C6-C7-C8-C9 -176°; C8-C9-C10-C11 26°", "energy_above_the_lowest_kj_per_mol": 6.7}
{"conformer": "4", "shape": "C4-C5-C6-C7 -26°; C6-C7-C8-C9 -51°; C8-C9-C10-C11 -11°", "energy_above_the_lowest_kj_per_mol": 16.0}

## Cc1ccc(/C=C\C=C\c2ccco2)cc1

{"conformer": "1", "shape": "C4-C5-C6-C7 -144°; C6-C7-C8-C9 -174°; C8-C9-C10-C11 -179°", "energy_above_the_lowest_kj_per_mol": 0.0}
{"conformer": "2", "shape": "C4-C5-C6-C7 -144°; C6-C7-C8-C9 -176°; C8-C9-C10-C11 180°", "energy_above_the_lowest_kj_per_mol": 0.0}
{"conformer": "3", "shape": "C4-C5-C6-C7 -144°; C6-C7-C8-C9 -176°; C8-C9-C10-C11 178°", "energy_above_the_lowest_kj_per_mol": 0.0}
{"conformer": "4", "shape": "C4-C5-C6-C7 -41°; C6-C7-C8-C9 175°; C8-C9-C10-C11 3°", "energy_above_the_lowest_kj_per_mol": 4.6}